**Computed tautomeric equilibria (isolated molecules, 298.15 K, ±1.5 kJ/mol)**

| tautomer A | tautomer B | ΔH (A to B) (kJ/mol) | ΔG (A to B) (kJ/mol) |
| --- | --- | --- | --- |
| NC(=O)CN=CCBr | N=C(O)CN=CCBr | 52.1 | 53.3 |
| NC(=O)CN=CCBr | NC(O)=CN=CCBr | 59.5 | 61.4 |
| NC(=S)CCCO | NC(S)=CCCO | 63.0 | 59.0 |
| NC(=S)CCCO | N=C(S)CCCO | 36.1 | 35.3 |